## Computed bond strengths (isolated molecules, 298.15 K, machine-learned potential, ±0.02 eV)

### C#CCC(=O)C=CCSC

| bond | radicals formed | bond dissociation enthalpy (eV) |
| --- | --- | --- |
| C-C | [C]#C + [CH2]C(=O)C=CCSC | 5.137 |
| C-C | C#C[CH2] + CSCC=C[C]=O | 3.093 |
| C-C | C#CC[C]=O + [CH]=CCSC | 4.255 |
| C-C | [CH]=CC(=O)CC#C + [CH2]SC | 4.136 |
| C-S | C#CCC(=O)C=C[CH2] + C[S] | 2.441 |
| C-S | C#CCC(=O)C=CC[S] + methyl radical, [CH3] | 3.283 |
| C-H | [C]#CCC(=O)C=CCSC + hydrogen atom, [H] | 5.800 |
| C-H | C#C[CH]C(=O)C=CCSC + hydrogen atom, [H] | 3.647 |
| C-H | C#CCC(=O)[C]=CCSC + hydrogen atom, [H] | 4.735 |
| C-H | C#CCC(=O)C=[C]CSC + hydrogen atom, [H] | 4.720 |
| C-H | C#CCC(=O)C=C[CH]SC + hydrogen atom, [H] | 3.395 |
| C-H | C#CCC(=O)C=CCS[CH2] + hydrogen atom, [H] | 4.106 |

### CS(=O)(=O)CCCCCS

| bond | radicals formed | bond dissociation enthalpy (eV) |
| --- | --- | --- |
| C-S | methyl radical, [CH3] + O=[S](=O)CCCCCS | 3.093 |
| C-S | C[S](=O)=O + [CH2]CCCCS | 3.127 |
| C-C | [CH2]S(C)(=O)=O + [CH2]CCCS | 4.007 |
| C-C | [CH2]CS(C)(=O)=O + [CH2]CCS | 3.820 |
| C-C | [CH2]CCS(C)(=O)=O + [CH2]CS | 3.832 |
| C-C | [CH2]CCCS(C)(=O)=O + [CH2]S | 3.607 |
| C-S | [CH2]CCCCS(C)(=O)=O + sulfanyl radical, [SH] | 3.235 |
| C-H | [CH2]S(=O)(=O)CCCCCS + hydrogen atom, [H] | 4.527 |
| C-H | CS(=O)(=O)[CH]CCCCS + hydrogen atom, [H] | 4.326 |
| C-H | CS(=O)(=O)C[CH]CCCS + hydrogen atom, [H] | 4.161 |
| C-H | CS(=O)(=O)CC[CH]CCS + hydrogen atom, [H] | 4.287 |
| C-H | CS(=O)(=O)CCC[CH]CS + hydrogen atom, [H] | 4.242 |
| C-H | CS(=O)(=O)CCCC[CH]S + hydrogen atom, [H] | 4.051 |
| S-H | CS(=O)(=O)CCCCC[S] + hydrogen atom, [H] | 3.757 |